## Proton affinity by substituent, computed (gas phase, 298.15 K, machine-learned potential, ±2 kJ/mol)

substituent,molecule,product,proton affinity (kJ/mol)
cyano,N#CCC(=O)c1cccc(N)c1,N#CCC(=[OH+])c1cccc(N)c1,842.3
trifluoromethyl,Nc1cccc(C(=O)CC(F)(F)F)c1,Nc1cccc(C(=[OH+])CC(F)(F)F)c1,849.5
nitro,Nc1cccc(C(=O)C[N+](=O)[O-])c1,Nc1cccc(C(=[OH+])C[N+](=O)[O-])c1,853.1
mercapto,Nc1cccc(C(=O)CS)c1,Nc1cccc(C(=[OH+])CS)c1,862.0
bromo,Nc1cccc(C(=O)CBr)c1,Nc1cccc(C(=[OH+])CBr)c1,869.7
chloro,Nc1cccc(C(=O)CCl)c1,Nc1cccc(C(=[OH+])CCl)c1,870.9
methylsulfonyl,CS(=O)(=O)CC(=O)c1cccc(N)c1,CS(=O)(=O)CC(=[OH+])c1cccc(N)c1,875.5
methyl,CCC(=O)c1cccc(N)c1,CCC(=[OH+])c1cccc(N)c1,879.4
acetoxy,CC(=O)OCC(=O)c1cccc(N)c1,CC(=O)OCC(=[OH+])c1cccc(N)c1,893.5
vinyl,C=CCC(=O)c1cccc(N)c1,C=CCC(=[OH+])c1cccc(N)c1,894.2
tert-butyl,CC(C)(C)CC(=O)c1cccc(N)c1,CC(C)(C)CC(=[OH+])c1cccc(N)c1,894.3
formyl,Nc1cccc(C(=O)CC=O)c1,Nc1cccc(C(=[OH+])CC=O)c1,894.5
methylthio,CSCC(=O)c1cccc(N)c1,CSCC(=[OH+])c1cccc(N)c1,899.3
cyclopropyl,Nc1cccc(C(=O)CC2CC2)c1,Nc1cccc(C(=[OH+])CC2CC2)c1,903.3
benzyl,Nc1cccc(C(=O)CCc2ccccc2)c1,Nc1cccc(C(=[OH+])CCc2ccccc2)c1,904.9
methoxy,COCC(=O)c1cccc(N)c1,COCC(=[OH+])c1cccc(N)c1,908.7
acetyl,CC(=O)CC(=O)c1cccc(N)c1,CC(=O)CC(=[OH+])c1cccc(N)c1,912.1
methoxycarbonyl,COC(=O)CC(=O)c1cccc(N)c1,COC(=O)CC(=[OH+])c1cccc(N)c1,917.4
amino,NCC(=O)c1cccc(N)c1,NCC(=[OH+])c1cccc(N)c1,924.2
carbamoyl,NC(=O)CC(=O)c1cccc(N)c1,NC(=O)CC(=[OH+])c1cccc(N)c1,927.6